**Proton affinities of CC(C)c1csc(CC(O)c2ccccn2)c1, calculated (gas phase, 298.15 K, machine-learned potential, ±0.6 kcal/mol)**

| ion formed | atom | proton affinity (kcal/mol) |
| --- | --- | --- |
| CC(C)c1csc(CC(O)c2cccc[nH+]2)c1 | N | 231.4 |